# Electron affinities of radicals (calculated, isolated molecules, 298.15 K, ±2 kJ/mol)

radical: anion, electron affinity (kJ/mol)
CSCC=C[N]C(C)=O: CSCC=C[N-]C(C)=O, 249
[CH2]C(=O)NC=CCSC: [CH2-]C(=O)NC=CCSC, 203
CC(C)([CH]C=O)C1CCCSC1Cl: CC(C)([CH-]C=O)C1CCCSC1Cl, 206
[NH]CCCc1cccc(C2CC2)c1: [NH-]CCCc1cccc(C2CC2)c1, 112
NCC1=Nc2ccc(Br)cc2[N]1: NCc1nc2ccc(Br)cc2[n-]1, 338
C=CO[C](C=CN)S(C)(=O)=O: C=CO[C-](C=CN)S(C)(=O)=O, 155
C=COC(C=C[NH])S(C)(=O)=O: C=COC(C=C[NH-])S(C)(=O)=O, 226
[CH2]S(=O)(=O)C(C=CN)OC=C: C=COC(C=CN)S([CH2-])(=O)=O, 233
N#C[C]1CC(C(N)=O)CCC1CO: N#C[C-]1CC(C(N)=O)CCC1CO, 175
N#CC1C[C](C(N)=O)CCC1CO: N#CC1C[C-](C(N)=O)CCC1CO, 188
N#CC1CC(C([NH])=O)CCC1CO: N#CC1CC(C([NH-])=O)CCC1CO, 333
N#CC1CC(C(N)=O)CCC1C[O]: N#CC1CC(C(N)=O)CCC1C[O-], 239
[CH2]C(=O)OCNS(=O)(=O)CC=O: [CH2-]C(=O)OCNS(=O)(=O)CC=O, 265
CC(=O)OC[N]S(=O)(=O)CC=O: CC(=O)OC[N-]S(=O)(=O)CC=O, 380
CC(=O)OCNS(=O)(=O)[CH]C=O: CC(=O)OCNS(=O)(=O)[CH-]C=O, 331